## Conformers, computed (gas phase, atoms numbered as in the SMILES, hydrogens last, machine-learned potential, ±0.1 kcal/mol)

### Cc1ccc([SiH2]CC#N)cc1

conformer	shape	relative energy (kcal/mol)
1	C4-C5-Si6-C7 104°; C5-Si6-C7-C8 61°	0.00
2	C4-C5-Si6-C7 89°; C5-Si6-C7-C8 180°	0.56

### COCC(=O)C(=O)SC

conformer	shape	relative energy (kcal/mol)
1	C1-O2-C3-C4 -76°; O2-C3-C4-O5 2°; C3-C4-C6-O7 -1°; C4-C6-S8-C9 -180°	0.00
2	C1-O2-C3-C4 129°; O2-C3-C4-O5 120°; C3-C4-C6-O7 -20°; C4-C6-S8-C9 -179°	1.89
3	C1-O2-C3-C4 74°; O2-C3-C4-O5 -107°; C3-C4-C6-O7 20°; C4-C6-S8-C9 179°	1.90
4	C1-O2-C3-C4 165°; O2-C3-C4-O5 119°; C3-C4-C6-O7 -22°; C4-C6-S8-C9 -180°	1.93

### N#C[C@H]1C[C@@H](Br)C(=O)O1

conformer	shape	relative energy (kcal/mol)
1	differs in other angles	0.00
2	differs in other angles	0.76

### C=C[C@]12CCC[C@H](N)CC[C@H]1CC[C@@H](C=O)C2

conformer	shape	relative energy (kcal/mol)
1	C1-C2-C3-C4 108°; C6-C7-N8-H28 178°; C13-C14-C15-O16 123°; C2 on C3 axial; C4 on C3 equatorial; C10 on C11 axial; C15 on C14 equatorial	0.00
2	C1-C2-C3-C4 107°; C6-C7-N8-H28 -64°; C13-C14-C15-O16 -119°; C2 on C3 axial; C4 on C3 equatorial; C10 on C11 axial; C15 on C14 equatorial	0.91
3	C1-C2-C3-C4 -7°; C6-C7-N8-H28 50°; C13-C14-C15-O16 -118°; C2 on C3 axial; C4 on C3 equatorial; C10 on C11 axial; C15 on C14 equatorial	1.48
4	C1-C2-C3-C4 -101°; C6-C7-N8-H28 174°; C13-C14-C15-O16 -125°; C2 on C3 axial; C4 on C3 equatorial; C10 on C11 axial; C15 on C14 equatorial	2.13
5	C1-C2-C3-C4 102°; C6-C7-N8-H28 51°; C13-C14-C15-O16 123°; C2 on C3 axial; C4 on C3 equatorial; C10 on C11 axial; C15 on C14 equatorial	2.24

### C=C[C@]12CCC[C@H](N)CC[C@@H]1CC[C@H](C=O)C2

conformer	shape	relative energy (kcal/mol)
1	C1-C2-C3-C4 -56°; C6-C7-N8-H28 -178°; C13-C14-C15-O16 8°; C2 on C3 axial; C4 on C3 equatorial; C10 on C11 equatorial; C15 on C14 axial	0.00
2	C1-C2-C3-C4 -9°; C6-C7-N8-H28 53°; C13-C14-C15-O16 11°; C2 on C3 axial; C4 on C3 equatorial; C10 on C11 equatorial; C15 on C14 axial	0.50
3	C1-C2-C3-C4 -44°; C6-C7-N8-H28 58°; C13-C14-C15-O16 9°; C2 on C3 axial; C4 on C3 equatorial; C10 on C11 equatorial; C15 on C14 axial	0.61
4	C1-C2-C3-C4 -66°; C6-C7-N8-H28 55°; C13-C14-C15-O16 157°; C2 on C3 axial; C4 on C3 equatorial; C10 on C11 equatorial; C15 on C14 axial	1.23
5	C1-C2-C3-C4 -34°; C6-C7-N8-H28 -61°; C13-C14-C15-O16 8°; C2 on C3 axial; C4 on C3 equatorial; C10 on C11 equatorial; C15 on C14 axial	1.29

### C=C[C@]12CCC[C@H](N)CC[C@@H]1CC[C@@H](C=O)C2

conformer	shape	relative energy (kcal/mol)
1	C1-C2-C3-C4 -10°; C6-C7-N8-H28 176°; C13-C14-C15-O16 2°; C2 on C3 axial; C4 on C3 equatorial; C10 on C11 equatorial; C15 on C14 equatorial	0.00
2	C1-C2-C3-C4 -103°; C6-C7-N8-H28 176°; C13-C14-C15-O16 -125°; C2 on C3 axial; C4 on C3 equatorial; C10 on C11 equatorial; C15 on C14 equatorial	0.07
3	C1-C2-C3-C4 -23°; C6-C7-N8-H28 -65°; C13-C14-C15-O16 1°; C2 on C3 axial; C4 on C3 equatorial; C10 on C11 equatorial; C15 on C14 equatorial	0.81
4	C1-C2-C3-C4 -103°; C6-C7-N8-H28 -62°; C13-C14-C15-O16 -126°; C2 on C3 axial; C4 on C3 equatorial; C10 on C11 equatorial; C15 on C14 equatorial	0.87
5	C1-C2-C3-C4 -24°; C6-C7-N8-H28 175°; C13-C14-C15-O16 122°; C2 on C3 axial; C4 on C3 equatorial; C10 on C11 equatorial; C15 on C14 equatorial	0.96